Electron affinities of radicals (computed, gas phase, 298.15 K, ±0.5 kcal/mol)

radical	anion	electron affinity (kcal/mol)
[NH]CCC(=O)CCN	[NH-]CCC(=O)CCN	25.4
NC[CH]C(=O)CCN	NC[CH-]C(=O)CCN	45.4